# Bond dissociation enthalpy by substituent (computed, isolated molecules, 298.15 K, from a machine-learned potential, ±0.02 eV)

{"substituent": "H", "molecule": "CCCCCl", "product": "[CH3] + [CH2]CCCl", "bond_dissociation_enthalpy_ev": 3.894}
{"substituent": "chloro", "molecule": "ClCCCCCl", "product": "[CH2]Cl + [CH2]CCCl", "bond_dissociation_enthalpy_ev": 3.873}
{"substituent": "fluoromethyl", "molecule": "FCCCCCCl", "product": "[CH2]CF + [CH2]CCCl", "bond_dissociation_enthalpy_ev": 3.921}
{"substituent": "dimethylphosphino", "molecule": "CP(C)CCCCCl", "product": "[CH2]P(C)C + [CH2]CCCl", "bond_dissociation_enthalpy_ev": 3.650}
{"substituent": "bromo", "molecule": "ClCCCCBr", "product": "[CH2]CCCl + [CH2]Br", "bond_dissociation_enthalpy_ev": 3.927}

{"substituent": "cyanomethyl", "molecule": "N#CCCC(=O)CC(O)[SiH3]", "product": "N#CCCC(=O)CC([O])[SiH3] + [H]", "bond_dissociation_enthalpy_ev": 4.275}
{"substituent": "H", "molecule": "CC(=O)CC(O)[SiH3]", "product": "CC(=O)CC([O])[SiH3] + [H]", "bond_dissociation_enthalpy_ev": 4.276}
{"substituent": "acetoxy", "molecule": "CC(=O)OCC(=O)CC(O)[SiH3]", "product": "CC(=O)OCC(=O)CC([O])[SiH3] + [H]", "bond_dissociation_enthalpy_ev": 4.318}
{"substituent": "4-methoxyphenyl", "molecule": "COc1ccc(CC(=O)CC(O)[SiH3])cc1", "product": "COc1ccc(CC(=O)CC([O])[SiH3])cc1 + [H]", "bond_dissociation_enthalpy_ev": 4.292}
{"substituent": "methylthio", "molecule": "CSCC(=O)CC(O)[SiH3]", "product": "CSCC(=O)CC([O])[SiH3] + [H]", "bond_dissociation_enthalpy_ev": 4.297}

{"substituent": "phenyl", "molecule": "C=CC(=O)Cc1ccccc1", "product": "[CH]=CC(=O)Cc1ccccc1 + [H]", "bond_dissociation_enthalpy_ev": 4.802}
{"substituent": "methoxymethyl", "molecule": "C=CC(=O)CCOC", "product": "[CH]=CC(=O)CCOC + [H]", "bond_dissociation_enthalpy_ev": 4.800}
{"substituent": "dihydroxyboryl", "molecule": "C=CC(=O)CB(O)O", "product": "[CH]=CC(=O)CB(O)O + [H]", "bond_dissociation_enthalpy_ev": 4.824}
{"substituent": "methyl", "molecule": "C=CC(=O)CC", "product": "[CH]=CC(=O)CC + [H]", "bond_dissociation_enthalpy_ev": 4.787}
{"substituent": "4-fluorophenyl", "molecule": "C=CC(=O)Cc1ccc(F)cc1", "product": "[CH]=CC(=O)Cc1ccc(F)cc1 + [H]", "bond_dissociation_enthalpy_ev": 4.807}